Conformers, computed (isolated molecules, atoms numbered as in the SMILES, hydrogens last, ±0.4 kJ/mol)

**CC(C)n1nnnc1S(=O)(=O)c1nnsn1**

conformer,shape,energy above the lowest (kJ/mol)
1,C1-C2-N4-N5 75°; N7-C8-S9-O10 -155°; C8-S9-C12-N13 52°,0.0
2,C1-C2-N4-N5 52°; N7-C8-S9-O10 -116°; C8-S9-C12-N13 -85°,0.9
3,C1-C2-N4-N5 -100°; N7-C8-S9-O10 -98°; C8-S9-C12-N13 -97°,5.0
4,C1-C2-N4-N5 77°; N7-C8-S9-O10 -21°; C8-S9-C12-N13 -139°,5.2

**C[C@H]([C@@]1([N+](=O)[O-])C[C@](C)(B(O)O)C1)[C@]1(C(F)(F)F)CO1**

conformer,shape,energy above the lowest (kJ/mol)
1,C1-C2-C3-N4 178°; C2-C3-N4-O5 -32°; C7-C8-B10-O11 -131°; C8-B10-O11-H30 -179°; C8-B10-O12-H31 179°,0.0
2,C1-C2-C3-N4 -74°; C2-C3-N4-O5 -178°; C7-C8-B10-O11 128°; C8-B10-O11-H30 1°; C8-B10-O12-H31 0°; hydrogen bond O12-H···O5 1.94 Å,2.4
3,C1-C2-C3-N4 -68°; C2-C3-N4-O5 -80°; C7-C8-B10-O11 -92°; C8-B10-O11-H30 174°; C8-B10-O12-H31 -177°,4.7
4,C1-C2-C3-N4 -52°; C2-C3-N4-O5 -102°; C7-C8-B10-O11 -19°; C8-B10-O11-H30 -174°; C8-B10-O12-H31 177°,6.8
5,C1-C2-C3-N4 178°; C2-C3-N4-O5 -27°; C7-C8-B10-O11 48°; C8-B10-O11-H30 -8°; C8-B10-O12-H31 6°,9.8

**C[C@H]([C@@]1([N+](=O)[O-])C[C@](C)(B(O)O)C1)[C@@]1(C(F)(F)F)CO1**

conformer,shape,energy above the lowest (kJ/mol)
1,C1-C2-C3-N4 177°; C2-C3-N4-O5 154°; C7-C8-B10-O11 -37°; C8-B10-O11-H30 0°; C8-B10-O12-H31 179°; hydrogen bond O11-H···O5 1.88 Å,0.0
2,C1-C2-C3-N4 -67°; C2-C3-N4-O5 24°; C7-C8-B10-O11 -152°; C8-B10-O11-H30 -178°; C8-B10-O12-H31 179°,8.9
3,C1-C2-C3-N4 -180°; C2-C3-N4-O5 152°; C7-C8-B10-O11 -130°; C8-B10-O11-H30 -179°; C8-B10-O12-H31 179°,12.2
4,C1-C2-C3-N4 176°; C2-C3-N4-O5 -28°; C7-C8-B10-O11 -41°; C8-B10-O11-H30 1°; C8-B10-O12-H31 -1°; hydrogen bond O11-H···O6 1.89 Å,14.0
5,C1-C2-C3-N4 72°; C2-C3-N4-O5 -152°; C7-C8-B10-O11 -153°; C8-B10-O11-H30 -179°; C8-B10-O12-H31 178°,14.1

**C[C@H]([C@@]1([N+](=O)[O-])C[C@@](C)(B(O)O)C1)[C@]1(C(F)(F)F)CO1**

conformer,shape,energy above the lowest (kJ/mol)
1,C1-C2-C3-N4 175°; C2-C3-N4-O5 133°; C7-C8-B10-O11 141°; C8-B10-O11-H30 176°; C8-B10-O12-H31 4°,0.0
2,C1-C2-C3-N4 175°; C2-C3-N4-O5 126°; C7-C8-B10-O11 -40°; C8-B10-O11-H30 -176°; C8-B10-O12-H31 176°,8.8
3,C1-C2-C3-N4 -73°; C2-C3-N4-O5 -93°; C7-C8-B10-O11 -146°; C8-B10-O11-H30 -178°; C8-B10-O12-H31 177°,12.6
4,C1-C2-C3-N4 175°; C2-C3-N4-O5 -56°; C7-C8-B10-O11 -38°; C8-B10-O11-H30 4°; C8-B10-O12-H31 -2°,12.7
5,C1-C2-C3-N4 -72°; C2-C3-N4-O5 -93°; C7-C8-B10-O11 136°; C8-B10-O11-H30 -1°; C8-B10-O12-H31 1°,17.5

**C[C@H]([C@@]1([N+](=O)[O-])C[C@@](C)(B(O)O)C1)[C@@]1(C(F)(F)F)CO1**

conformer,shape,energy above the lowest (kJ/mol)
1,C1-C2-C3-N4 62°; C2-C3-N4-O5 -112°; C7-C8-B10-O11 139°; C8-B10-O11-H30 175°; C8-B10-O12-H31 8°,0.0
2,C1-C2-C3-N4 -63°; C2-C3-N4-O5 -169°; C7-C8-B10-O11 18°; C8-B10-O11-H30 176°; C8-B10-O12-H31 -176°,8.0
3,C1-C2-C3-N4 179°; C2-C3-N4-O5 -48°; C7-C8-B10-O11 141°; C8-B10-O11-H30 175°; C8-B10-O12-H31 -176°,11.0
4,C1-C2-C3-N4 -56°; C2-C3-N4-O5 -105°; C7-C8-B10-O11 11°; C8-B10-O11-H30 176°; C8-B10-O12-H31 -176°,11.9
5,C1-C2-C3-N4 62°; C2-C3-N4-O5 -111°; C7-C8-B10-O11 -40°; C8-B10-O11-H30 8°; C8-B10-O12-H31 -3°,13.7

**C[C@H](C(C)(C)N1CCCC1)[C@]12COCC[C@H]1[C@@H]1CCC[C@@H]1N2**

conformer,shape,energy above the lowest (kJ/mol)
1,C1-C2-C3-C4 -51°; C2-C3-N6-C7 -77°; C1-C2-C11-C12 84°; C2 on C11 axial; N22 on C11 equatorial; C17 on C16 axial; hydrogen bond N22-H···N6 2.29 Å,0.0
2,C1-C2-C3-C4 -75°; C2-C3-N6-C7 -71°; C1-C2-C11-C12 -74°; C2 on C11 axial; N22 on C11 equatorial; C17 on C16 axial,4.6
3,C1-C2-C3-C4 164°; C2-C3-N6-C7 68°; C1-C2-C11-C12 -75°; C2 on C11 axial; N22 on C11 equatorial; C17 on C16 axial,8.6
4,C1-C2-C3-C4 -72°; C2-C3-N6-C7 -70°; C1-C2-C11-C12 169°; C2 on C11 axial; N22 on C11 equatorial; C17 on C16 axial,15.6
5,C1-C2-C3-C4 -77°; C2-C3-N6-C7 164°; C1-C2-C11-C12 -70°,21.5